## Computed conformers (gas phase, atoms numbered as in the SMILES, hydrogens last, from a machine-learned potential, ±0.1 kcal/mol)

### COc1cc(NCNO)cc(S)c1NO

| conformer | shape | energy above the lowest (kcal/mol) |
| --- | --- | --- |
| 1 | C1-O2-C3-C4 -2°; C4-C5-N6-C7 -24°; C5-N6-C7-N8 -67°; N6-C7-N8-O9 163°; C7-N8-O9-H24 126° | 0.00 |
| 2 | C1-O2-C3-C4 0°; C4-C5-N6-C7 156°; C5-N6-C7-N8 87°; N6-C7-N8-O9 167°; C7-N8-O9-H24 126° | 0.39 |
| 3 | C1-O2-C3-C4 1°; C4-C5-N6-C7 166°; C5-N6-C7-N8 -82°; N6-C7-N8-O9 85°; C7-N8-O9-H24 -114° | 0.73 |
| 4 | C1-O2-C3-C4 -2°; C4-C5-N6-C7 -164°; C5-N6-C7-N8 -180°; N6-C7-N8-O9 -56°; C7-N8-O9-H24 -123° | 1.44 |
| 5 | C1-O2-C3-C4 -3°; C4-C5-N6-C7 -21°; C5-N6-C7-N8 -178°; N6-C7-N8-O9 57°; C7-N8-O9-H24 122° | 1.94 |

### CC(C)C(C)(C)OCn1nc(NN)c2cc(/C=C\NN)ccc21

| conformer | shape | energy above the lowest (kcal/mol) |
| --- | --- | --- |
| 1 | C1-C2-C4-C5 -57°; C2-C4-O7-C8 46°; C4-O7-C8-N9 66°; O7-C8-N9-N10 -109°; N10-C11-N12-N13 -14° | 0.00 |
| 2 | C1-C2-C4-C5 -57°; C2-C4-O7-C8 -168°; C4-O7-C8-N9 -71°; O7-C8-N9-N10 -61°; N10-C11-N12-N13 15° | 0.54 |
| 3 | C1-C2-C4-C5 52°; C2-C4-O7-C8 160°; C4-O7-C8-N9 71°; O7-C8-N9-N10 -108°; N10-C11-N12-N13 129° | 1.60 |
| 4 | C1-C2-C4-C5 36°; C2-C4-O7-C8 62°; C4-O7-C8-N9 73°; O7-C8-N9-N10 -117°; N10-C11-N12-N13 15° | 1.62 |
| 5 | C1-C2-C4-C5 55°; C2-C4-O7-C8 163°; C4-O7-C8-N9 69°; O7-C8-N9-N10 -110°; N10-C11-N12-N13 128° | 1.89 |

### CN(C)[C@H]1CC[C@H](C(F)F)C1

| conformer | shape | energy above the lowest (kcal/mol) |
| --- | --- | --- |
| 1 | C1-N2-C4-C5 60°; C6-C7-C8-F9 178° | 0.00 |
| 2 | C1-N2-C4-C5 -61°; C6-C7-C8-F9 -66° | 2.00 |
| 3 | C1-N2-C4-C5 -51°; C6-C7-C8-F9 58° | 2.04 |

### CN(C)[C@H]1CC[C@@H](C(F)F)C1

| conformer | shape | energy above the lowest (kcal/mol) |
| --- | --- | --- |
| 1 | C1-N2-C4-C5 62°; C6-C7-C8-F9 180° | 0.00 |
| 2 | C1-N2-C4-C5 -48°; C6-C7-C8-F9 -64° | 1.68 |
| 3 | C1-N2-C4-C5 168°; C6-C7-C8-F9 -64° | 1.87 |

### C=C(C)[C@H]1CC[C@H](N)C1=O

| conformer | shape | energy above the lowest (kcal/mol) |
| --- | --- | --- |
| 1 | C1-C2-C4-C5 -8°; C6-C7-N8-H22 -152° | 0.00 |
| 2 | C1-C2-C4-C5 115°; C6-C7-N8-H22 87° | 0.08 |
| 3 | C1-C2-C4-C5 117°; C6-C7-N8-H22 -58° | 0.29 |
| 4 | C1-C2-C4-C5 -117°; C6-C7-N8-H22 91° | 0.63 |
| 5 | C1-C2-C4-C5 -120°; C6-C7-N8-H22 -172° | 0.87 |

### C#C[C@H]1CC[C@H](SC(=C)[C@]2(/C=N\O)CCCc3cnoc3C2)C1

| conformer | shape | energy above the lowest (kcal/mol) |
| --- | --- | --- |
| 1 | C5-C6-S7-C8 67°; C6-S7-C8-C9 16°; S7-C8-C10-C11 68°; C8-C10-C11-N12 -172°; C11-N12-O13-H34 180° | 0.00 |
| 2 | C5-C6-S7-C8 175°; C6-S7-C8-C9 -1°; S7-C8-C10-C11 64°; C8-C10-C11-N12 -171°; C11-N12-O13-H34 180° | 0.17 |
| 3 | C5-C6-S7-C8 63°; C6-S7-C8-C9 28°; S7-C8-C10-C11 -68°; C8-C10-C11-N12 -62°; C11-N12-O13-H34 178° | 1.32 |